# Heats of reaction (calculated, isolated molecules, 298.15 K, ±0.019 to 0.04 eV)

reaction: ΔH (eV); ΔG (eV)
CS(=O)C(Cl)CCc1ccccc1 + chlorine, ClCl -> CS(=O)C(Cl)CCc1ccccc1Cl + hydrogen chloride, Cl: -1.290; -1.250
CS(=O)C(Cl)CCc1ccccc1 + methane, C -> CCC(Cl)S(C)=O + toluene, Cc1ccccc1: 0.163; 0.008
CS(=O)C(Cl)CCc1ccccc1 + chlorine, ClCl -> CS(=O)C(Cl)CCc1ccc(Cl)cc1 + hydrogen chloride, Cl: -1.272; -1.242
CS(=O)C(Cl)CCc1ccccc1 + chlorine, ClCl -> O=S(CCl)C(Cl)CCc1ccccc1 + hydrogen chloride, Cl: -1.022; -0.980
CS(=O)C(Cl)CCc1ccccc1 + nitric acid, O[N+](=O)[O-] -> CS(=O)C(Cl)CCc1cccc([N+](=O)[O-])c1 + water, O: -1.305; -1.222
CS(=O)C(Cl)CCc1ccccc1 + water, O -> CS(=O)C(O)CCc1ccccc1 + hydrogen chloride, Cl: 0.054; 0.093
CS(=O)C(Cl)CCc1ccccc1 -> CS(=O)C=CCc1ccccc1 + hydrogen chloride, Cl: 0.630; 0.149
CS(=O)C(Cl)CCc1ccccc1 + chlorine, ClCl -> CS(=O)C(Cl)CC(Cl)c1ccccc1 + hydrogen chloride, Cl: -1.234; -1.208
CS(=O)C(Cl)CO + chlorine, ClCl -> CS(=O)C(Cl)(Cl)CO + hydrogen chloride, Cl: -1.095; -1.054
CS(=O)C(Cl)CO + water, O -> CS(=O)C(O)CO + hydrogen chloride, Cl: 0.027; 0.074
CS(=O)C(Cl)CO + methane, C -> CC(Cl)S(C)=O + methanol, CO: 0.302; 0.190
CS(=O)C(Cl)CO -> C=C(Cl)S(C)=O + water, O: 0.499; 0.002
CS(=O)C(Cl)CO + chlorine, ClCl -> O=S(CCl)C(Cl)CO + hydrogen chloride, Cl: -0.993; -0.962
CS(=O)C(Cl)CO -> CS(=O)C=CO + hydrogen chloride, Cl: 0.289; -0.167
CS(=O)C(Cl)CO -> CS(=O)C(Cl)C=O + hydrogen, [H][H]: 1.072; 0.662
CS(=O)C(Cl)CO + methane, C -> ethanol, CCO + CS(=O)CCl: 0.366; 0.242
CS(=O)CC(Cl)C(N)=O -> CS(=O)C=CC(N)=O + hydrogen chloride, Cl: 0.565; 0.083
CS(=O)CC(Cl)C(N)=O + water, O -> CS(=O)CC(Cl)C(=O)O + ammonia, N: 0.189; 0.189
CS(=O)CC(Cl)C(N)=O + methane, C -> CC(Cl)C(N)=O + dimethyl sulfoxide, CS(C)=O: 0.066; -0.029
CS(=O)CC(Cl)C(N)=O + chlorine, ClCl -> NC(=O)C(Cl)CS(=O)CCl + hydrogen chloride, Cl: -1.069; -1.042
CS(=O)CC(Cl)C(N)=O + water, O -> CS(=O)CC(O)C(N)=O + hydrogen chloride, Cl: -0.113; -0.063
CS(=O)CC(Cl)C(N)=O + chlorine, ClCl -> CS(=O)CC(Cl)(Cl)C(N)=O + hydrogen chloride, Cl: -1.020; -0.979
CS(=O)CC(Cl)C(N)=O + methane, C -> CCS(C)=O + NC(=O)CCl: 0.160; 0.042
CS(=O)CC(Cl)C1CC1 + hydrogen, [H][H] -> CC(C)C(Cl)CS(C)=O: -1.590; -1.246
CS(=O)CC(Cl)C1CC1 + methane, C -> methylcyclopropane, CC1CC1 + CS(=O)CCCl: 0.313; 0.207
CS(=O)CC(Cl)C1CC1 -> CS(=O)C=CC1CC1 + hydrogen chloride, Cl: 0.641; 0.165
CS(=O)CC(Cl)C1CC1 + water, O -> CS(=O)CC(O)C1CC1 + hydrogen chloride, Cl: 0.111; 0.154
CS(=O)CC(Cl)C1CC1 + methane, C -> CCS(C)=O + chloromethylcyclopropane, ClCC1CC1: 0.232; 0.118
CS(=O)CC(Cl)C1CC1 + chlorine, ClCl -> CS(=O)C(Cl)C(Cl)C1CC1 + hydrogen chloride, Cl: -1.089; -1.055
CS(=O)CC(Cl)C1CC1 + hydrogen, [H][H] -> CCCC(Cl)CS(C)=O: -1.530; -1.207
CS(=O)CC(Cl)C1CC1 + chlorine, ClCl -> CS(=O)CC(Cl)(Cl)C1CC1 + hydrogen chloride, Cl: -1.106; -1.059
CS(=O)CC(Cl)CC(=O)O + water, O -> CS(=O)CC(O)CC(=O)O + hydrogen chloride, Cl: 0.066; 0.105
CS(=O)CC(Cl)CC(=O)O + methane, C -> propionic acid, CCC(=O)O + CS(=O)CCCl: 0.258; 0.076
CS(=O)CC(Cl)CC(=O)O + chlorine, ClCl -> CS(=O)CC(Cl)C(Cl)C(=O)O + hydrogen chloride, Cl: -1.044; -1.007
CS(=O)CC(Cl)CC(=O)O + chlorine, ClCl -> CS(=O)C(Cl)C(Cl)CC(=O)O + hydrogen chloride, Cl: -1.093; -1.064
CS(=O)CC(Cl)CC(=O)O + methanol, CO -> COC(=O)CC(Cl)CS(C)=O + water, O: -0.150; -0.141
CS(=O)CC(Cl)CC(=O)O -> CC(Cl)CS(C)=O + carbon dioxide, O=C=O: -0.277; -0.802
CS(=O)CC(Cl)CC(=O)O -> CS(=O)CC=CC(=O)O + hydrogen chloride, Cl: 0.665; 0.130
CS(=O)CC(Cl)CC(=O)O + methane, C -> CCS(C)=O + O=C(O)CCCl: 0.247; 0.058
CSC(C)Cl + methane, C -> ethane, CC + CSCCl: 0.262; 0.219
CSC(C)Cl + chlorine, ClCl -> CSC(C)(Cl)Cl + hydrogen chloride, Cl: -1.150; -1.110
CSC(C)Cl + water, O -> CSC(C)O + hydrogen chloride, Cl: 0.128; 0.146
CSC(C)Cl + hydrogen peroxide, OO -> CC(Cl)S(C)=O + water, O: -2.224; -2.159
CSC(C)Cl + chlorine, ClCl -> CSC(Cl)CCl + hydrogen chloride, Cl: -1.110; -1.096